**Reaction enthalpies from bond strengths (calculated, gas phase, 298.15 K, bond dissociation enthalpies in kcal/mol, from a machine-learned potential, ±0.6 kcal/mol)**

COCc1cccc(Cc2ccc(F)cc2)c1 + methane, C -> CCc1cccc(Cc2ccc(F)cc2)c1 + methanol, CO: ΔH -4.6 kcal/mol
  broken: C-O in COCc1cccc(Cc2ccc(F)cc2)c1 72.9, C-H in methane, C 104.7
  formed: C-C in CCc1cccc(Cc2ccc(F)cc2)c1 77.5, O-H in methanol, CO 104.7

COCc1cccc(N[N+](=O)[O-])c1 + chlorine, ClCl -> COCc1ccc(Cl)c(N[N+](=O)[O-])c1 + hydrogen chloride, Cl: ΔH -28.9 kcal/mol
  broken: C-H in COCc1cccc(N[N+](=O)[O-])c1 114.3, Cl-Cl in chlorine, ClCl 57.8
  formed: C-Cl in COCc1ccc(Cl)c(N[N+](=O)[O-])c1 98.0, H-Cl in hydrogen chloride, Cl 103.0

COCc1cccc(OO)c1 + chlorine, ClCl -> COCc1cc(OO)ccc1Cl + hydrogen chloride, Cl: ΔH -29.5 kcal/mol
  broken: C-H in COCc1cccc(OO)c1 113.8, Cl-Cl in chlorine, ClCl 57.8
  formed: C-Cl in COCc1cc(OO)ccc1Cl 98.1, H-Cl in hydrogen chloride, Cl 103.0

COOc1cccc(C)c1 + hydrogen, [H][H] -> methylperoxybenzene, COOc1ccccc1 + methane, C: ΔH -10.0 kcal/mol
  broken: C-C in COOc1cccc(C)c1 103.2, H-H in hydrogen, [H][H] 104.1
  formed: C-H in methylperoxybenzene, COOc1ccccc1 112.6, C-H in methane, C 104.7

COOc1cccc(CC(=O)OC)c1 + water, O -> COC(=O)O + COOc1cccc(C)c1: ΔH -1.8 kcal/mol
  broken: C-C in COOc1cccc(CC(=O)OC)c1 81.0, O-H in water, O 118.6
  formed: C-O in COC(=O)O 111.9, C-H in COOc1cccc(C)c1 89.5

COOc1cccc(CC2CC2)c1 + hydrogen fluoride, F -> fluoromethylcyclopropane, FCC1CC1 + methylperoxybenzene, COOc1ccccc1: ΔH 13.4 kcal/mol
  broken: C-C in COOc1cccc(CC2CC2)c1 100.0, F-H in hydrogen fluoride, F 136.3
  formed: C-F in fluoromethylcyclopropane, FCC1CC1 110.3, C-H in methylperoxybenzene, COOc1ccccc1 112.6